Reaction enthalpies from bond strengths, computed (isolated molecules, 298.15 K, bond dissociation enthalpies in kJ/mol, from a machine-learned potential, ±2 kJ/mol)

CC(=O)c1ccccc1CO + BrBr -> CC(=O)c1ccccc1Br + OCBr: ΔH -1.7 kJ/mol
  broken: C-C in CC(=O)c1ccccc1CO 413.6, Br-Br in BrBr 192.5
  formed: C-Br in CC(=O)c1ccccc1Br 320.3, C-Br in OCBr 287.5